# Conformers (calculated, gas phase, atoms numbered as in the SMILES, hydrogens last, from a machine-learned potential, ±0.1 kcal/mol)

## C(#C[C@@H]1S[C@@H]2CCC[C@H]12)c1cccnc1

conformer,shape,relative energy (kcal/mol)
1,differs in other angles,0.00
2,differs in other angles,0.07
3,differs in other angles,2.44

## C(#C[C@@H]1S[C@H]2CCC[C@@H]12)c1cccnc1

conformer,shape,relative energy (kcal/mol)
1,differs in other angles,0.00
2,differs in other angles,2.40
3,differs in other angles,2.86

## C(#C[C@@H]1S[C@H]2CCC[C@H]12)c1cccnc1

conformer,shape,relative energy (kcal/mol)
1,differs in other angles,0.00
2,differs in other angles,0.16

## FC[C@H]1CC[C@H](c2ccc(Cl)cc2)CC1

conformer,shape,relative energy (kcal/mol)
1,F1-C2-C3-C4 176°; C5-C6-C7-C8 117°; C2 on C3 equatorial; C7 on C6 equatorial,0.00
2,F1-C2-C3-C4 60°; C5-C6-C7-C8 -176°; C2 on C3 axial; C7 on C6 axial,4.24
3,F1-C2-C3-C4 176°; C5-C6-C7-C8 114°; C2 on C3 axial; C7 on C6 axial,5.71
4,F1-C2-C3-C4 -60°; C5-C6-C7-C8 124°,7.01
5,F1-C2-C3-C4 62°; C5-C6-C7-C8 -59°,7.54

## CC(=O)Nc1cnc(CO)cn1

conformer,shape,relative energy (kcal/mol)
1,C1-C2-N4-C5 179°; C2-N4-C5-C6 2°; N7-C8-C9-O10 0°; C8-C9-O10-H20 -1°; hydrogen bond O10-H···N7 2.00 Å,0.00
2,C1-C2-N4-C5 178°; C2-N4-C5-C6 -1°; N7-C8-C9-O10 -180°; C8-C9-O10-H20 -180°,1.30
3,C1-C2-N4-C5 2°; C2-N4-C5-C6 -172°; N7-C8-C9-O10 34°; C8-C9-O10-H20 -36°; hydrogen bond O10-H···N7 2.18 Å,3.92
4,C1-C2-N4-C5 0°; C2-N4-C5-C6 -180°; N7-C8-C9-O10 -1°; C8-C9-O10-H20 1°; hydrogen bond O10-H···N7 2.01 Å,3.97
5,C1-C2-N4-C5 -1°; C2-N4-C5-C6 176°; N7-C8-C9-O10 180°; C8-C9-O10-H20 179°,4.75

## C=CCC(=O)CBr

conformer,shape,relative energy (kcal/mol)
1,C1-C2-C3-C4 -113°; C2-C3-C4-O5 -97°; C3-C4-C6-Br7 72°,0.00
2,C1-C2-C3-C4 -109°; C2-C3-C4-O5 133°; C3-C4-C6-Br7 -56°,0.23
3,C1-C2-C3-C4 -18°; C2-C3-C4-O5 97°; C3-C4-C6-Br7 -74°,0.94
4,C1-C2-C3-C4 -7°; C2-C3-C4-O5 66°; C3-C4-C6-Br7 60°,2.00